## Conformers of O[C@@H]1O[C@@H]1C(F)F, calculated (gas phase, atoms numbered as in the SMILES, hydrogens last, ±0.004 eV)

conformer: shape | ΔE (eV)
1: H8-O1-C2-O3 -86°; O3-C4-C5-F6 80° | 0.000
2: H8-O1-C2-O3 43°; O3-C4-C5-F6 -42° | 0.021